Calculated conformers (gas phase, atoms numbered as in the SMILES, hydrogens last, ±0.1 kcal/mol):

**CS[C@H]1SCO[C@]2(C(=O)OC3CCCCC3)[C@H]1CC[C@@H]1CCC[C@H]12**

| conformer | shape | relative energy (kcal/mol) |
| --- | --- | --- |
| 1 | C1-S2-C3-S4 74°; O6-C7-C8-O9 -165°; C7-C8-O10-C11 -180°; C8-O10-C11-C12 152° | 0.00 |
| 2 | C1-S2-C3-S4 73°; O6-C7-C8-O9 13°; C7-C8-O10-C11 -179°; C8-O10-C11-C12 84° | 0.05 |
| 3 | C1-S2-C3-S4 68°; O6-C7-C8-O9 -165°; C7-C8-O10-C11 174°; C8-O10-C11-C12 82° | 2.34 |
| 4 | C1-S2-C3-S4 -34°; O6-C7-C8-O9 -159°; C7-C8-O10-C11 176°; C8-O10-C11-C12 84° | 2.37 |
| 5 | C1-S2-C3-S4 64°; O6-C7-C8-O9 -136°; C7-C8-O10-C11 -179°; C8-O10-C11-C12 -159° | 2.57 |

**CNc1ccc(N)c(O)c1**

| conformer | shape | relative energy (kcal/mol) |
| --- | --- | --- |
| 1 | C1-N2-C3-C4 165°; C5-C6-N7-H17 60°; C6-C8-O9-H19 0° | 0.00 |
| 2 | C1-N2-C3-C4 -18°; C5-C6-N7-H17 -62°; C6-C8-O9-H19 0° | 0.16 |

**FC(F)(F)OCc1cnccn1**

| conformer | shape | relative energy (kcal/mol) |
| --- | --- | --- |
| 1 | F1-C2-O5-C6 62°; C2-O5-C6-C7 -174°; O5-C6-C7-C8 -2° | 0.00 |
| 2 | F1-C2-O5-C6 176°; C2-O5-C6-C7 -102°; O5-C6-C7-C8 -4° | 0.50 |
| 3 | F1-C2-O5-C6 64°; C2-O5-C6-C7 96°; O5-C6-C7-C8 -107° | 1.59 |
| 4 | F1-C2-O5-C6 69°; C2-O5-C6-C7 103°; O5-C6-C7-C8 170° | 3.53 |

17
FC(F)(F)OCc1cnccn1 conformer 1, 0.00 kcal/mol
F -1.731 2.883 1.274
C -2.088 1.627 1.561
F -3.392 1.517 1.397
F -1.804 1.434 2.853
O -1.486 0.732 0.767
C -0.059 0.707 0.868
C 0.479 -0.233 -0.169
C -0.325 -0.971 -1.033
N 0.196 -1.797 -1.942
C 1.525 -1.875 -1.975
C 2.327 -1.138 -1.110
N 1.809 -0.314 -0.203
H 0.236 0.368 1.860
H 0.346 1.704 0.700
H -1.401 -0.894 -0.991
H 1.963 -2.539 -2.707
H 3.405 -1.212 -1.148

17
FC(F)(F)OCc1cnccn1 conformer 2, 0.50 kcal/mol
F 2.401 2.358 1.731
C 1.537 1.371 1.869
F 1.278 1.214 3.171
F 2.116 0.237 1.457
O 0.440 1.671 1.162
C -0.560 0.646 1.128
C -0.542 -0.121 -0.165
C 0.294 0.187 -1.234
N 0.265 -0.507 -2.373
C -0.609 -1.511 -2.428
C -1.445 -1.817 -1.361
N -1.419 -1.124 -0.225
H -1.516 1.152 1.239
H -0.442 -0.039 1.965
H 0.997 1.004 -1.171
H -0.645 -2.084 -3.344
H -2.150 -2.636 -1.422

17
FC(F)(F)OCc1cnccn1 conformer 3, 1.59 kcal/mol
F 3.212 -1.397 0.608
C 1.926 -1.759 0.714
F 1.469 -1.881 -0.541
F 1.875 -2.941 1.294
O 1.211 -0.897 1.444
C 1.094 0.429 0.891
C -0.179 0.582 0.111
C -0.187 0.638 -1.279
N -1.312 0.777 -1.981
C -2.434 0.850 -1.268
C -2.431 0.797 0.123
N -1.306 0.671 0.822
H 1.966 0.654 0.281
H 1.074 1.088 1.753
H 0.735 0.567 -1.841
H -3.361 0.957 -1.815
H -3.353 0.866 0.684

17
FC(F)(F)OCc1cnccn1 conformer 4, 3.53 kcal/mol
F -0.004 -2.251 2.906
C 0.856 -1.714 2.025
F 2.021 -2.311 2.172
F 0.982 -0.429 2.365
O 0.448 -1.885 0.761
C -0.713 -1.149 0.397
C -0.381 0.071 -0.429
C -1.417 0.780 -1.039
N -1.203 1.875 -1.761
C 0.073 2.254 -1.877
C 1.105 1.543 -1.283
N 0.886 0.447 -0.551
H -1.336 -1.828 -0.181
H -1.273 -0.857 1.286
H -2.446 0.453 -0.939
H 0.271 3.143 -2.460
H 2.133 1.858 -1.393

**C=CNNc1nn[nH]n1**

| conformer | shape | relative energy (kcal/mol) |
| --- | --- | --- |
| 1 | C1-C2-N3-N4 -18°; C2-N3-N4-C5 -57°; N3-N4-C5-N6 -36° | 0.00 |
| 2 | C1-C2-N3-N4 -16°; C2-N3-N4-C5 -93°; N3-N4-C5-N6 -166° | 0.13 |
| 3 | C1-C2-N3-N4 -145°; C2-N3-N4-C5 90°; N3-N4-C5-N6 166° | 0.83 |
| 4 | C1-C2-N3-N4 145°; C2-N3-N4-C5 -93°; N3-N4-C5-N6 14° | 1.39 |

15
C=CNNc1nn[nH]n1 conformer 1, 0.00 kcal/mol
C 0.196 -0.387 -2.004
C -0.429 0.762 -1.741
N -0.119 1.655 -0.712
N 0.660 1.196 0.351
C 0.196 0.096 1.047
N -1.118 -0.124 1.279
N -1.169 -1.196 2.034
N 0.076 -1.560 2.226
N 0.986 -0.797 1.626
H 0.990 -0.773 -1.383
H -0.097 -0.961 -2.867
H -1.225 1.126 -2.376
H -0.902 2.187 -0.370
H 1.636 1.139 0.111
H 0.319 -2.362 2.780

15
C=CNNc1nn[nH]n1 conformer 2, 0.13 kcal/mol
C 0.711 -1.693 1.619
C 0.524 -0.411 1.925
N -0.483 0.430 1.421
N -1.128 -0.042 0.277
C -0.631 0.364 -0.938
N -1.319 0.198 -2.094
N -0.537 0.660 -3.038
N 0.552 1.073 -2.436
N 0.558 0.923 -1.110
H 1.486 -2.246 2.124
H 0.102 -2.196 0.885
H 1.133 0.090 2.665
H -0.159 1.381 1.301
H -2.131 -0.002 0.340
H 1.324 1.473 -2.940

15
C=CNNc1nn[nH]n1 conformer 3, 0.83 kcal/mol
C -2.025 -1.287 -1.332
C -0.753 -1.456 -0.976
N -0.280 -1.379 0.345
N 1.008 -0.837 0.450
C 1.105 0.527 0.605
N 2.253 1.134 0.995
N 1.988 2.417 0.997
N 0.736 2.529 0.625
N 0.116 1.377 0.368
H -2.781 -0.991 -0.618
H -2.326 -1.459 -2.352
H 0.016 -1.735 -1.682
H -0.936 -0.908 0.958
H 1.596 -1.352 1.084
H 0.282 3.421 0.534

15
C=CNNc1nn[nH]n1 conformer 4, 1.39 kcal/mol
C -2.753 -0.667 0.279
C -1.915 0.016 -0.497
N -1.035 1.008 -0.034
N 0.188 1.035 -0.724
C 1.219 0.292 -0.187
N 1.042 -0.644 0.773
N 2.235 -1.149 0.997
N 3.049 -0.512 0.194
N 2.482 0.408 -0.580
H -2.746 -0.561 1.355
H -3.470 -1.341 -0.162
H -1.899 -0.095 -1.572
H -0.892 0.947 0.968
H 0.461 1.971 -0.976
H 4.035 -0.709 0.167

**C[S@](=O)COC(=O)/C=C/c1ccccc1**

| conformer | shape | relative energy (kcal/mol) |
| --- | --- | --- |
| 1 | C1-S2-C4-O5 53°; S2-C4-O5-C6 -104°; C4-O5-C6-O7 0°; O5-C6-C8-C9 -178°; C8-C9-C10-C11 -177° | 0.00 |
| 2 | C1-S2-C4-O5 55°; S2-C4-O5-C6 -106°; C4-O5-C6-O7 -3°; O5-C6-C8-C9 -7°; C8-C9-C10-C11 -6° | 0.26 |
| 3 | C1-S2-C4-O5 -66°; S2-C4-O5-C6 -87°; C4-O5-C6-O7 0°; O5-C6-C8-C9 -180°; C8-C9-C10-C11 -176° | 0.26 |
| 4 | C1-S2-C4-O5 -66°; S2-C4-O5-C6 -88°; C4-O5-C6-O7 -1°; O5-C6-C8-C9 -179°; C8-C9-C10-C11 177° | 0.27 |
| 5 | C1-S2-C4-O5 -167°; S2-C4-O5-C6 84°; C4-O5-C6-O7 1°; O5-C6-C8-C9 180°; C8-C9-C10-C11 -2° | 0.37 |

**O=C(OC(F)(F)F)c1nnc(Cl)c2c(S)nsc12**

| conformer | shape | relative energy (kcal/mol) |
| --- | --- | --- |
| 1 | O1-C2-O3-C4 -1°; C2-O3-C4-F5 -61°; O1-C2-C8-N9 180°; C13-C14-S15-H19 180° | 0.00 |
| 2 | O1-C2-O3-C4 0°; C2-O3-C4-F5 -61°; O1-C2-C8-N9 -179°; C13-C14-S15-H19 2° | 1.87 |
| 3 | O1-C2-O3-C4 0°; C2-O3-C4-F5 -61°; O1-C2-C8-N9 2°; C13-C14-S15-H19 180° | 2.72 |

19
O=C(OC(F)(F)F)c1nnc(Cl)c2c(S)nsc12 conformer 1, 0.00 kcal/mol
O -0.030 -1.847 -1.522
C -0.884 -1.274 -0.908
O -2.209 -1.570 -0.942
C -2.610 -2.606 -1.757
F -2.325 -2.367 -3.024
F -2.060 -3.751 -1.399
F -3.916 -2.698 -1.622
C -0.578 -0.133 -0.010
N -1.557 0.467 0.636
N -1.299 1.503 1.449
C -0.056 1.919 1.598
Cl 0.151 3.248 2.658
C 1.051 1.344 0.952
C 2.471 1.604 0.943
S 3.256 2.873 1.858
N 3.163 0.802 0.176
S 2.202 -0.317 -0.593
C 0.764 0.267 0.112
H 4.466 2.535 1.394

19
O=C(OC(F)(F)F)c1nnc(Cl)c2c(S)nsc12 conformer 2, 1.87 kcal/mol
O -1.703 1.640 0.644
C -0.564 1.687 0.274
O 0.154 2.824 0.085
C -0.476 4.024 0.336
F -1.527 4.195 -0.445
F -0.854 4.121 1.597
F 0.406 4.965 0.079
C 0.217 0.463 -0.034
N 1.469 0.575 -0.425
N 2.182 -0.525 -0.705
C 1.629 -1.717 -0.592
Cl 2.699 -3.003 -0.989
C 0.299 -1.943 -0.188
C -0.558 -3.096 0.015
S -0.224 -4.800 -0.196
N -1.769 -2.803 0.413
S -2.010 -1.174 0.583
C -0.424 -0.780 0.105
H 1.053 -4.653 -0.557

19
O=C(OC(F)(F)F)c1nnc(Cl)c2c(S)nsc12 conformer 3, 2.72 kcal/mol
O 0.136 2.524 2.054
C 0.366 1.576 1.382
O 1.590 0.924 1.339
C 2.612 1.408 2.123
F 2.930 2.646 1.799
F 2.308 1.359 3.405
F 3.651 0.626 1.898
C -0.568 0.876 0.452
N -1.768 1.422 0.376
N -2.710 0.902 -0.419
C -2.438 -0.172 -1.133
Cl -3.721 -0.748 -2.110
C -1.196 -0.828 -1.122
C -0.670 -1.991 -1.796
S -1.564 -2.980 -2.929
N 0.571 -2.274 -1.498
S 1.212 -1.201 -0.409
C -0.219 -0.271 -0.289
H -0.521 -3.797 -3.123